# Calculated conformers of C#C[C@]1(NC(=O)CO)CCc2nc(O[C@@H]3COCCCO3)ncc21 (isolated molecules, atoms numbered as in the SMILES, hydrogens last, ±0.4 kJ/mol)

conformer: shape, ΔE (kJ/mol)
1: C2-C3-N4-C5 -60°; C3-N4-C5-O6 -9°; N4-C5-C7-O8 174°; C5-C7-O8-H29 5°; N12-C13-O14-C15 -169°; hydrogen bond O8-H···O6 2.00 Å, 0.0
2: C2-C3-N4-C5 -177°; C3-N4-C5-O6 1°; N4-C5-C7-O8 9°; C5-C7-O8-H29 89°; N12-C13-O14-C15 -173°, 4.8
3: C2-C3-N4-C5 -60°; C3-N4-C5-O6 -9°; N4-C5-C7-O8 6°; C5-C7-O8-H29 87°; N12-C13-O14-C15 -172°, 6.5
4: C2-C3-N4-C5 -60°; C3-N4-C5-O6 -9°; N4-C5-C7-O8 175°; C5-C7-O8-H29 5°; N12-C13-O14-C15 -175°; hydrogen bond O8-H···O6 2.00 Å, 14.3
5: C2-C3-N4-C5 -61°; C3-N4-C5-O6 -9°; N4-C5-C7-O8 5°; C5-C7-O8-H29 90°; N12-C13-O14-C15 -178°, 16.5